Relaxed molecules: computed positions (Å); atoms in the order of the SMILES, hydrogens last

**CN(CCCl)C(=O)CC1CC1**

Angles: C1–N2–C3 118°, C1–N2–C6 125°, C3–N2–C6 117°, N2–C3–C4 113°, C3–C4–Cl5 112°, N2–C6–O7 121°, N2–C6–C8 119°, O7–C6–C8 121°, C6–C8–C9 111°, C8–C9–C10 119°, C8–C9–C11 118°, C10–C9–C11 60°, C9–C10–C11 60°, C9–C11–C10 60°

{"atoms": ["C", "N", "C", "C", "Cl", "C", "O", "C", "C", "C", "C", "H", "H", "H", "H", "H", "H", "H", "H", "H", "H", "H", "H", "H", "H"],
 "positions": [[-1.289, -1.665, -0.161], [-0.27, -1.177, 0.748], [0.721, -2.124, 1.226], [2.067, -1.979, 0.549], [1.965, -2.336, -1.203], [-0.108, 0.122, 1.125], [0.805, 0.444, 1.878], [-1.036, 1.168, 0.547], [-0.661, 1.484, -0.882], [-0.775, 2.898, -1.375], [0.58, 2.293, -1.127], [-2.073, -0.927, -0.284], [-0.868, -1.902, -1.139], [-1.738, -2.569, 0.251], [0.875, -1.963, 2.293], [0.329, -3.129, 1.071], [2.785, -2.676, 0.97], [2.433, -0.964, 0.646], [-2.085, 0.877, 0.621], [-0.893, 2.055, 1.162], [-0.869, 0.708, -1.607], [-1.129, 3.64, -0.675], [-1.081, 3.056, -2.398], [1.125, 2.62, -0.253], [1.189, 2.044, -1.981]]}

**C=C/C=C(\C(=O)O)C(=O)c1ccc(Cl)cc1**

Angles: C1–C2–C3 120°, C2–C3–C4 128°, C3–C4–C5 121°, C3–C4–C8 119°, C5–C4–C8 119°, C4–C5–O6 122°, C4–C5–O7 116°, O6–C5–O7 122°, C4–C8–O9 121°, C4–C8–C10 120°, O9–C8–C10 119°, C8–C10–C11 122°, C8–C10–C16 118°, C11–C10–C16 120°, C10–C11–C12 120°, C11–C12–C13 119°, C12–C13–Cl14 119°, C12–C13–C15 121°, Cl14–C13–C15 119°, C13–C15–C16 119°, C10–C16–C15 121°

{"atoms": ["C", "C", "C", "C", "C", "O", "O", "C", "O", "C", "C", "C", "C", "Cl", "C", "C", "H", "H", "H", "H", "H", "H", "H", "H", "H"],
 "positions": [[3.24, 0.205, 2.044], [2.099, -0.479, 2.214], [1.1, -0.493, 1.164], [-0.085, -1.148, 1.15], [-0.528, -1.995, 2.315], [-0.188, -1.762, 3.446], [-1.319, -3.025, 2.022], [-0.889, -1.148, -0.096], [-1.553, -2.131, -0.413], [-0.9, 0.046, -0.983], [-0.757, 1.345, -0.491], [-0.84, 2.434, -1.35], [-1.057, 2.213, -2.703], [-1.147, 3.561, -3.776], [-1.21, 0.927, -3.211], [-1.142, -0.152, -2.344], [3.998, 0.231, 2.812], [3.432, 0.756, 1.132], [1.895, -1.017, 3.126], [1.37, 0.057, 0.27], [-1.512, -3.006, 1.062], [-0.605, 1.511, 0.565], [-0.743, 3.443, -0.977], [-1.386, 0.784, -4.266], [-1.277, -1.159, -2.711]]}